A distorted molecule: calculated positions (Å) and forces (eV/Å, ±0.009); atoms in the order of the SMILES, hydrogens last

C/N=C(/N)CCO

Energy above the relaxed shape: 1.909 eV

C1: at (-1.476, 1.172, -0.770); force (-8.710, 1.244, -1.447)
N2: at (-1.424, -0.207, -0.885); force (2.132, -1.034, 0.257)
C3: at (-0.230, -0.535, -0.587); force (0.828, -1.807, 0.076)
N4: at (0.087, -1.894, -0.526); force (0.094, 0.052, 0.011)
C5: at (0.889, 0.370, -0.143); force (0.182, -0.067, -0.035)
C6: at (1.045, 0.337, 1.378); force (-0.025, 0.011, 0.011)
O7: at (1.477, -0.919, 1.855); force (-0.010, -0.030, -0.012)
H8: at (-1.572, 1.650, 0.147); force (0.909, 0.609, 1.807)
H9: at (-1.297, 1.782, -1.595); force (1.341, 0.840, -1.285)
H10: at (-2.868, 1.276, -0.985); force (3.144, 0.323, 0.535)
H11: at (1.010, -2.127, -0.857); force (-0.018, -0.031, 0.044)
H12: at (-0.635, -2.467, -0.937); force (0.014, -0.015, -0.009)
H13: at (0.695, 1.390, -0.467); force (0.122, -0.055, 0.028)
H14: at (1.830, 0.047, -0.593); force (-0.017, -0.041, 0.010)
H15: at (0.099, 0.628, 1.846); force (0.007, 0.001, -0.001)
H16: at (1.804, 1.056, 1.680); force (-0.004, -0.003, -0.014)
H17: at (0.887, -1.585, 1.484); force (0.013, 0.004, 0.022)